Calculated reaction thermochemistry (isolated molecules, 298.15 K, machine-learned potential, ±3 kJ/mol)

reaction: reaction enthalpy (kJ/mol) | Gibbs energy of reaction (kJ/mol)
- Fc1ccnn1C(F)F + chlorine (ClCl) = Fc1cc(Cl)nn1C(F)F + hydrogen chloride (Cl): -112.1 | -110.0
- Fc1ccnnc1Br + chlorine (ClCl) = Fc1c(Cl)cnnc1Br + hydrogen chloride (Cl): -105.9 | -103.9
- Fc1ccnnn1 + nitric acid (O[N+](=O)[O-]) = O=[N+]([O-])c1cc(F)nnn1 + water (O): -90.0 | -84.9